Computed conformers of O[C@@H]1CC[C@@H]1C1CCC1 (isolated molecules, atoms numbered as in the SMILES, hydrogens last, from a machine-learned potential, ±0.4 kJ/mol)

| conformer | shape | ΔE (kJ/mol) |
| --- | --- | --- |
| 1 | H10-O1-C2-C3 57°; C4-C5-C6-C7 -178° | 0.0 |
| 2 | H10-O1-C2-C3 52°; C4-C5-C6-C7 -37° | 0.9 |
| 3 | H10-O1-C2-C3 -79°; C4-C5-C6-C7 71° | 4.1 |
| 4 | H10-O1-C2-C3 167°; C4-C5-C6-C7 -178° | 4.3 |
| 5 | H10-O1-C2-C3 166°; C4-C5-C6-C7 179° | 6.5 |